Reaction energies, calculated (gas phase, 298.15 K, ±0.03 eV)

| reaction | reaction enthalpy (eV) |
| --- | --- |
| c1cnc2nnnc(OCc3ccncc3)c2c1 + methane, C → COc1nnnc2ncccc12 + Cc1ccncc1 | 0.125 |
| c1cnc2nnnc(OCc3ccncc3)c2c1 + chlorine, ClCl → ClC(Oc1nnnc2ncccc12)c1ccncc1 + hydrogen chloride, Cl | -1.219 |
| c1cnc2nnnc(OCc3ccncc3)c2c1 + chlorine, ClCl → Clc1cnccc1COc1nnnc2ncccc12 + hydrogen chloride, Cl | -1.259 |
| c1cnc2nnnc(OCc3ccncc3)c2c1 + nitric acid, O[N+](=O)[O-] → O=[N+]([O-])c1cnc2nnnc(OCc3ccncc3)c2c1 + water, O | -1.104 |
| c1cnc2nnsc2c1 + chlorine, ClCl → Clc1cnc2nnsc2c1 + hydrogen chloride, Cl | -1.192 |
| c1cnc2nnsc2c1 + nitric acid, O[N+](=O)[O-] → O=[N+]([O-])c1cnc2nnsc2c1 + water, O | -1.120 |
| c1cnc2nnsc2c1 + chlorine, ClCl → Clc1ccc2snnc2n1 + hydrogen chloride, Cl | -1.285 |
| c1cnc2nnsc2c1 + nitric acid, O[N+](=O)[O-] → O=[N+]([O-])c1ccnc2nnsc12 + water, O | -1.167 |
| c1cnc2nocc2n1 + nitric acid, O[N+](=O)[O-] → O=[N+]([O-])c1onc2nccnc12 + water, O | -0.757 |
| c1cnc2nocc2n1 + chlorine, ClCl → Clc1cnc2nocc2n1 + hydrogen chloride, Cl | -1.300 |
| c1cnc2nocc2n1 + chlorine, ClCl → Clc1cnc2conc2n1 + hydrogen chloride, Cl | -1.317 |
| c1cnc2nocc2n1 + nitric acid, O[N+](=O)[O-] → O=[N+]([O-])c1cnc2nocc2n1 + water, O | -1.072 |
| c1cnc2nonc2c1 + chlorine, ClCl → Clc1ccc2nonc2n1 + hydrogen chloride, Cl | -1.312 |
| c1cnc2nonc2c1 + chlorine, ClCl → Clc1ccnc2nonc12 + hydrogen chloride, Cl | -1.160 |
| c1cnc2nonc2c1 + nitric acid, O[N+](=O)[O-] → O=[N+]([O-])c1ccc2nonc2n1 + water, O | -1.081 |
| c1cnc2nonc2c1 + nitric acid, O[N+](=O)[O-] → O=[N+]([O-])c1ccnc2nonc12 + water, O | -0.919 |
| c1cnc2nscc2c1 + nitric acid, O[N+](=O)[O-] → O=[N+]([O-])c1ccnc2nscc12 + water, O | -1.188 |
| c1cnc2nscc2c1 + nitric acid, O[N+](=O)[O-] → O=[N+]([O-])c1cnc2nscc2c1 + water, O | -1.207 |
| c1cnc2nscc2c1 + chlorine, ClCl → Clc1snc2ncccc12 + hydrogen chloride, Cl | -1.107 |
| c1cnc2nscc2c1 + chlorine, ClCl → Clc1ccnc2nscc12 + hydrogen chloride, Cl | -1.282 |
| c1cnc2ocnc2n1 + chlorine, ClCl → Clc1cnc2ocnc2n1 + hydrogen chloride, Cl | -1.237 |
| c1cnc2ocnc2n1 + nitric acid, O[N+](=O)[O-] → O=[N+]([O-])c1cnc2ncoc2n1 + water, O | -1.073 |
| c1cnc2ocnc2n1 + chlorine, ClCl → Clc1cnc2ncoc2n1 + hydrogen chloride, Cl | -1.235 |
| c1cnc2ocnc2n1 + nitric acid, O[N+](=O)[O-] → O=[N+]([O-])c1nc2nccnc2o1 + water, O | -0.720 |